# Bonds broken and formed, calculated (gas phase, 298.15 K, bond dissociation enthalpies in kcal/mol, ±0.6 kcal/mol)

COc1cc2ccc([N+](=O)[O-])cc2o1 + CCl → C[N+](=O)[O-] + COc1cc2ccc(Cl)cc2o1; broken N-C in COc1cc2ccc([N+](=O)[O-])cc2o1 75.1, C-Cl in CCl 83.6; formed N-C in C[N+](=O)[O-] 60.5, C-Cl in COc1cc2ccc(Cl)cc2o1 97.0; ΔH 158.7 - 157.5 = 1.2 kcal/mol